Conformers, computed (gas phase, atoms numbered as in the SMILES, hydrogens last, ±0.004 eV)

C=C[C@@H](C#N)S/C=C/[SiH3]

| conformer | shape | energy above the lowest (eV) |
| --- | --- | --- |
| 1 | C1-C2-C3-C4 -6°; C2-C3-S6-C7 -63°; C3-S6-C7-C8 156° | 0.000 |
| 2 | C1-C2-C3-C4 -5°; C2-C3-S6-C7 -64°; C3-S6-C7-C8 -179° | 0.003 |
| 3 | C1-C2-C3-C4 -6°; C2-C3-S6-C7 168°; C3-S6-C7-C8 177° | 0.049 |
| 4 | C1-C2-C3-C4 121°; C2-C3-S6-C7 -70°; C3-S6-C7-C8 150° | 0.068 |
| 5 | C1-C2-C3-C4 126°; C2-C3-S6-C7 65°; C3-S6-C7-C8 -176° | 0.076 |

C=C[C@@H](C#N)S/C=C\[SiH3]

| conformer | shape | energy above the lowest (eV) |
| --- | --- | --- |
| 1 | C1-C2-C3-C4 -7°; C2-C3-S6-C7 -65°; C3-S6-C7-C8 144° | 0.000 |
| 2 | C1-C2-C3-C4 -7°; C2-C3-S6-C7 -66°; C3-S6-C7-C8 -159° | 0.013 |
| 3 | C1-C2-C3-C4 -6°; C2-C3-S6-C7 174°; C3-S6-C7-C8 -146° | 0.041 |
| 4 | C1-C2-C3-C4 122°; C2-C3-S6-C7 -71°; C3-S6-C7-C8 138° | 0.059 |
| 5 | C1-C2-C3-C4 -7°; C2-C3-S6-C7 168°; C3-S6-C7-C8 -178° | 0.065 |

CS(=O)(=O)[C@@H](CCc1ccccc1)C(=O)O

| conformer | shape | energy above the lowest (eV) |
| --- | --- | --- |
| 1 | C1-S2-C5-C6 -55°; S2-C5-C6-C7 -168°; C5-C6-C7-C8 61°; C6-C7-C8-C9 70°; S2-C5-C14-O15 -75° | 0.000 |
| 2 | C1-S2-C5-C6 -55°; S2-C5-C6-C7 -169°; C5-C6-C7-C8 180°; C6-C7-C8-C9 -84°; S2-C5-C14-O15 -75° | 0.018 |
| 3 | C1-S2-C5-C6 164°; S2-C5-C6-C7 -171°; C5-C6-C7-C8 59°; C6-C7-C8-C9 -107°; S2-C5-C14-O15 78° | 0.020 |
| 4 | C1-S2-C5-C6 -71°; S2-C5-C6-C7 -75°; C5-C6-C7-C8 -54°; C6-C7-C8-C9 106°; S2-C5-C14-O15 -132°; hydrogen bond O16-H···O3 1.84 Å | 0.037 |
| 5 | C1-S2-C5-C6 -68°; S2-C5-C6-C7 -158°; C5-C6-C7-C8 -178°; C6-C7-C8-C9 86°; S2-C5-C14-O15 -129°; hydrogen bond O16-H···O3 1.85 Å | 0.041 |